## Reaction enthalpies from bond strengths (computed, gas phase, 298.15 K, bond dissociation enthalpies in kJ/mol, machine-learned potential, ±1.9 kJ/mol)

C=NCC(=O)OC + hydrogen chloride, Cl -> chloromethane, CCl + C=NCC(=O)O
Broken: C-O in C=NCC(=O)OC 368.3, Cl-H in hydrogen chloride, Cl 431.1
Formed: C-Cl in chloromethane, CCl 349.7, O-H in C=NCC(=O)O 464.8
ΔH = 799.4 - 814.5 = -15.1 kJ/mol

CN(C)C(C)(N)C#N + hydrogen, [H][H] -> methane, C + CN(C)C(N)C#N
Broken: C-C in CN(C)C(C)(N)C#N 299.9, H-H in hydrogen, [H][H] 435.4
Formed: C-H in methane, C 438.0, C-H in CN(C)C(N)C#N 341.4
ΔH = 735.3 - 779.4 = -44.1 kJ/mol